# Calculated conformers (gas phase, atoms numbered as in the SMILES, hydrogens last, from a machine-learned potential, ±0.1 kcal/mol)

## CO[C@@]1(C[C@H](F)c2nnns2)CC[C@H](C(C)=O)CC1

{"conformer": "1", "shape": "C1-O2-C3-C4 -66°; O2-C3-C4-C5 -53°; C3-C4-C5-F6 -84°; C4-C5-C7-N8 -60°; C13-C14-C15-C16 -176°; O2 on C3 axial; C4 on C3 equatorial; C15 on C14 axial", "energy_above_the_lowest_kcal_per_mol": 0.00}
{"conformer": "2", "shape": "C1-O2-C3-C4 -62°; O2-C3-C4-C5 -54°; C3-C4-C5-F6 -86°; C4-C5-C7-N8 -56°; C13-C14-C15-C16 62°; O2 on C3 equatorial; C4 on C3 axial; C15 on C14 equatorial", "energy_above_the_lowest_kcal_per_mol": 1.49}
{"conformer": "3", "shape": "C1-O2-C3-C4 64°; O2-C3-C4-C5 164°; C3-C4-C5-F6 -83°; C4-C5-C7-N8 -57°; C13-C14-C15-C16 148°; O2 on C3 axial; C4 on C3 equatorial; C15 on C14 axial", "energy_above_the_lowest_kcal_per_mol": 3.01}
{"conformer": "4", "shape": "C1-O2-C3-C4 71°; O2-C3-C4-C5 44°; C3-C4-C5-F6 -93°; C4-C5-C7-N8 -48°; C13-C14-C15-C16 -77°; O2 on C3 equatorial; C4 on C3 axial; C15 on C14 equatorial", "energy_above_the_lowest_kcal_per_mol": 3.25}
{"conformer": "5", "shape": "C1-O2-C3-C4 -75°; O2-C3-C4-C5 160°; C3-C4-C5-F6 -178°; C4-C5-C7-N8 -107°; C13-C14-C15-C16 45°; O2 on C3 axial; C4 on C3 equatorial; C15 on C14 axial", "energy_above_the_lowest_kcal_per_mol": 3.48}

## CO[C@@]1(C[C@H](F)c2nnns2)CC[C@@H](C(C)=O)CC1

{"conformer": "1", "shape": "C1-O2-C3-C4 -65°; O2-C3-C4-C5 -52°; C3-C4-C5-F6 -86°; C4-C5-C7-N8 -58°; C13-C14-C15-C16 -58°; O2 on C3 axial; C4 on C3 equatorial; C15 on C14 equatorial", "energy_above_the_lowest_kcal_per_mol": 0.00}
{"conformer": "2", "shape": "C1-O2-C3-C4 70°; O2-C3-C4-C5 44°; C3-C4-C5-F6 -88°; C4-C5-C7-N8 -54°; C13-C14-C15-C16 -178°; O2 on C3 axial; C4 on C3 equatorial; C15 on C14 equatorial", "energy_above_the_lowest_kcal_per_mol": 1.24}
{"conformer": "3", "shape": "C1-O2-C3-C4 70°; O2-C3-C4-C5 45°; C3-C4-C5-F6 -85°; C4-C5-C7-N8 -55°; C13-C14-C15-C16 -176°; O2 on C3 axial; C4 on C3 equatorial; C15 on C14 equatorial", "energy_above_the_lowest_kcal_per_mol": 1.26}
{"conformer": "4", "shape": "C1-O2-C3-C4 -74°; O2-C3-C4-C5 -56°; C3-C4-C5-F6 -167°; C4-C5-C7-N8 53°; C13-C14-C15-C16 -84°; O2 on C3 axial; C4 on C3 equatorial; C15 on C14 equatorial", "energy_above_the_lowest_kcal_per_mol": 2.09}
{"conformer": "5", "shape": "C1-O2-C3-C4 -73°; O2-C3-C4-C5 -58°; C3-C4-C5-F6 -170°; C4-C5-C7-N8 54°; C13-C14-C15-C16 -55°; O2 on C3 axial; C4 on C3 equatorial; C15 on C14 equatorial", "energy_above_the_lowest_kcal_per_mol": 2.16}

## CO[C@]1(C[C@]23CC[C@H]2CCCN3)CCCc2nn[nH]c2S1

{"conformer": "1", "shape": "C1-O2-C3-C4 -174°; O2-C3-C4-C5 -76°; C3-C4-C5-C6 150°", "energy_above_the_lowest_kcal_per_mol": 0.00}
{"conformer": "2", "shape": "C1-O2-C3-C4 -53°; O2-C3-C4-C5 -72°; C3-C4-C5-C6 155°", "energy_above_the_lowest_kcal_per_mol": 0.45}
{"conformer": "3", "shape": "C1-O2-C3-C4 167°; O2-C3-C4-C5 58°; C3-C4-C5-C6 177°; hydrogen bond N12-H···O2 1.99 Å", "energy_above_the_lowest_kcal_per_mol": 1.68}
{"conformer": "4", "shape": "C1-O2-C3-C4 -52°; O2-C3-C4-C5 -162°; C3-C4-C5-C6 169°; C4 on C5 equatorial; C6 on C5 axial; C7 on C8 axial", "energy_above_the_lowest_kcal_per_mol": 2.85}
{"conformer": "5", "shape": "C1-O2-C3-C4 170°; O2-C3-C4-C5 -73°; C3-C4-C5-C6 -101°; hydrogen bond N12-H···O2 2.22 Å", "energy_above_the_lowest_kcal_per_mol": 3.09}

## CO[C@]1(C[C@@]23CC[C@H]2CCCN3)CCCc2nn[nH]c2S1

{"conformer": "1", "shape": "C1-O2-C3-C4 -170°; O2-C3-C4-C5 78°; C3-C4-C5-C6 93°; C4 on C5 axial; C6 on C5 equatorial; C7 on C8 equatorial", "energy_above_the_lowest_kcal_per_mol": 0.00}
{"conformer": "2", "shape": "C1-O2-C3-C4 -168°; O2-C3-C4-C5 -30°; C3-C4-C5-C6 86°; C4 on C5 axial; C6 on C5 equatorial; C7 on C8 equatorial", "energy_above_the_lowest_kcal_per_mol": 0.75}
{"conformer": "3", "shape": "C1-O2-C3-C4 173°; O2-C3-C4-C5 -84°; C3-C4-C5-C6 57°; C4 on C5 axial; C6 on C5 equatorial; C7 on C8 equatorial", "energy_above_the_lowest_kcal_per_mol": 1.08}
{"conformer": "4", "shape": "C1-O2-C3-C4 -176°; O2-C3-C4-C5 -79°; C3-C4-C5-C6 58°; C4 on C5 axial; C6 on C5 equatorial; C7 on C8 equatorial", "energy_above_the_lowest_kcal_per_mol": 1.44}
{"conformer": "5", "shape": "C1-O2-C3-C4 -171°; O2-C3-C4-C5 76°; C3-C4-C5-C6 96°; hydrogen bond N12-H···O2 2.15 Å", "energy_above_the_lowest_kcal_per_mol": 1.97}

## COC1(CC[C@]2(S(N)(=O)=O)CC[C@](Br)(C=O)NC2)CCNCC1

{"conformer": "1", "shape": "C1-O2-C3-C4 -74°; O2-C3-C4-C5 -63°; C3-C4-C5-C6 167°; C4-C5-C6-S7 72°; C5-C6-S7-N8 58°; O2 on C3 equatorial; C4 on C3 axial; C5 on C6 axial; S7 on C6 equatorial; Br14 on C13 axial; C15 on C13 equatorial", "energy_above_the_lowest_kcal_per_mol": 0.00}
{"conformer": "2", "shape": "C1-O2-C3-C4 -63°; O2-C3-C4-C5 -49°; C3-C4-C5-C6 -176°; C4-C5-C6-S7 -168°; C5-C6-S7-N8 -174°", "energy_above_the_lowest_kcal_per_mol": 2.78}
{"conformer": "3", "shape": "C1-O2-C3-C4 62°; O2-C3-C4-C5 51°; C3-C4-C5-C6 -167°; C4-C5-C6-S7 -54°; C5-C6-S7-N8 -49°", "energy_above_the_lowest_kcal_per_mol": 2.80}
{"conformer": "4", "shape": "C1-O2-C3-C4 -168°; O2-C3-C4-C5 -58°; C3-C4-C5-C6 146°; C4-C5-C6-S7 -61°; C5-C6-S7-N8 -39°; hydrogen bond N8-H···O2 1.95 Å", "energy_above_the_lowest_kcal_per_mol": 5.29}
{"conformer": "5", "shape": "C1-O2-C3-C4 164°; O2-C3-C4-C5 -66°; C3-C4-C5-C6 140°; C4-C5-C6-S7 -84°; C5-C6-S7-N8 62°; O2 on C3 equatorial; C4 on C3 axial; C5 on C6 axial; S7 on C6 equatorial; Br14 on C13 axial; C15 on C13 equatorial; hydrogen bond N8-H···O2 2.01 Å", "energy_above_the_lowest_kcal_per_mol": 7.30}

## COC1(CC[C@]2(S(N)(=O)=O)CC[C@@](Br)(C=O)NC2)CCNCC1

{"conformer": "1", "shape": "C1-O2-C3-C4 169°; O2-C3-C4-C5 -68°; C3-C4-C5-C6 161°; C4-C5-C6-S7 60°; C5-C6-S7-N8 -77°; O2 on C3 equatorial; C4 on C3 axial; C5 on C6 equatorial; S7 on C6 axial; Br14 on C13 axial; C15 on C13 equatorial", "energy_above_the_lowest_kcal_per_mol": 0.00}
{"conformer": "2", "shape": "C1-O2-C3-C4 -169°; O2-C3-C4-C5 -53°; C3-C4-C5-C6 -165°; C4-C5-C6-S7 -63°; C5-C6-S7-N8 80°; O2 on C3 equatorial; C4 on C3 axial; C5 on C6 equatorial; S7 on C6 axial; Br14 on C13 axial; C15 on C13 equatorial", "energy_above_the_lowest_kcal_per_mol": 0.61}
{"conformer": "3", "shape": "C1-O2-C3-C4 -172°; O2-C3-C4-C5 -63°; C3-C4-C5-C6 148°; C4-C5-C6-S7 -62°; C5-C6-S7-N8 -44°; O2 on C3 equatorial; C4 on C3 axial; C5 on C6 equatorial; S7 on C6 axial; Br14 on C13 axial; C15 on C13 equatorial; hydrogen bond N8-H···O2 2.04 Å", "energy_above_the_lowest_kcal_per_mol": 3.23}
{"conformer": "4", "shape": "C1-O2-C3-C4 -60°; O2-C3-C4-C5 -165°; C3-C4-C5-C6 -160°; C4-C5-C6-S7 -66°; C5-C6-S7-N8 -176°", "energy_above_the_lowest_kcal_per_mol": 3.71}
{"conformer": "5", "shape": "C1-O2-C3-C4 -59°; O2-C3-C4-C5 -46°; C3-C4-C5-C6 -173°; C4-C5-C6-S7 -62°; C5-C6-S7-N8 84°", "energy_above_the_lowest_kcal_per_mol": 4.55}